Reaction enthalpies from bond strengths, computed (gas phase, 298.15 K, bond dissociation enthalpies in kJ/mol, ±3 kJ/mol)

CC(=O)Oc1cccc(NC(=O)CC#N)c1 + Br -> N#CCBr + CC(=O)Oc1cccc(NC=O)c1: ΔH 62.3 kJ/mol
  broken: C-C in CC(=O)Oc1cccc(NC(=O)CC#N)c1 333.7, Br-H in Br 364.7
  formed: C-Br in N#CCBr 242.7, C-H in CC(=O)Oc1cccc(NC=O)c1 393.4

CC(=O)Oc1cccc(NC(=O)CC(=O)O)c1 + ClCl -> CC(=O)Oc1cccc(NC(=O)CCl)c1 + O=C(O)Cl: ΔH -69.5 kJ/mol
  broken: C-C in CC(=O)Oc1cccc(NC(=O)CC(=O)O)c1 374.2, Cl-Cl in ClCl 242.0
  formed: C-Cl in CC(=O)Oc1cccc(NC(=O)CCl)c1 333.7, C-Cl in O=C(O)Cl 352.0